Enthalpies of homolysis of CC(=O)C=Cc1ccc(C)cc1, computed (isolated molecules, 298.15 K, ±0.02 eV)

| bond | radicals formed | enthalpy of homolysis (eV) |
| --- | --- | --- |
| C-C | [CH3] (methyl radical) + Cc1ccc(C=C[C]=O)cc1 | 3.641 |
| C-H | [CH2]c1ccc(C=CC(C)=O)cc1 + [H] (hydrogen atom) | 3.809 |
| C-H | [CH2]C(=O)C=Cc1ccc(C)cc1 + [H] (hydrogen atom) | 4.165 |
| C-C | C[C]=O (acetyl radical) + [CH]=Cc1ccc(C)cc1 | 4.207 |
| C-H | CC(=O)C=[C]c1ccc(C)cc1 + [H] (hydrogen atom) | 4.468 |
| C-C | CC(=O)C=Cc1cc[c]cc1 + [CH3] (methyl radical) | 4.502 |
| C-H | CC(=O)[C]=Cc1ccc(C)cc1 + [H] (hydrogen atom) | 4.806 |
| C-H | CC(=O)C=Cc1c[c]c(C)cc1 + [H] (hydrogen atom) | 4.889 |
| C-H | CC(=O)C=Cc1[c]cc(C)cc1 + [H] (hydrogen atom) | 4.893 |
| C-C | [CH]=CC(C)=O + Cc1cc[c]cc1 | 5.100 |